**Reaction energies (computed, isolated molecules, 298.15 K, ±0.6 kcal/mol)**

reaction	type	heat of reaction (kcal/mol)	ΔG (kcal/mol)	log10 K
C#CC1CCCC1=O + C#N = C#CC1CCCC1(O)C#N	addition of hydrogen cyanide to the carbonyl group	-12.2	-1.1	0.8
[N-]=[N+]=NC=CC1CCC1 + [H][H] = CCCCC=CN=[N+]=[N-]	opening of the four-membered ring with hydrogen	-33.7	-26.2	19.2